Computed conformers (gas phase, atoms numbered as in the SMILES, hydrogens last, machine-learned potential, ±0.1 kcal/mol)

**COC[C@@H]1Nc2ccc3nncnc3c2[C@H]1C(=O)OC**

| conformer | shape | energy above the lowest (kcal/mol) |
| --- | --- | --- |
| 1 | C1-O2-C3-C4 -180°; O2-C3-C4-N5 -56°; C15-C16-C17-O18 -179°; C16-C17-O19-C20 -179° | 0.00 |
| 2 | C1-O2-C3-C4 178°; O2-C3-C4-N5 -65°; C15-C16-C17-O18 -144°; C16-C17-O19-C20 -179° | 0.33 |
| 3 | C1-O2-C3-C4 -78°; O2-C3-C4-N5 -54°; C15-C16-C17-O18 177°; C16-C17-O19-C20 -180° | 1.00 |
| 4 | C1-O2-C3-C4 -176°; O2-C3-C4-N5 -179°; C15-C16-C17-O18 62°; C16-C17-O19-C20 177° | 1.24 |
| 5 | C1-O2-C3-C4 -77°; O2-C3-C4-N5 -54°; C15-C16-C17-O18 13°; C16-C17-O19-C20 -178° | 1.34 |

**COC[C@@H]1O[C@@H](F)CC[C@@H]1OC(F)(F)F**

| conformer | shape | energy above the lowest (kcal/mol) |
| --- | --- | --- |
| 1 | C1-O2-C3-C4 -172°; O2-C3-C4-O5 -174°; C9-C10-O11-C12 105°; C10-O11-C12-F13 65°; C3 on C4 equatorial; F7 on C6 axial; O11 on C10 axial | 0.00 |
| 2 | C1-O2-C3-C4 176°; O2-C3-C4-O5 -75°; C9-C10-O11-C12 103°; C10-O11-C12-F13 64°; C3 on C4 equatorial; F7 on C6 axial; O11 on C10 axial | 2.01 |
| 3 | C1-O2-C3-C4 75°; O2-C3-C4-O5 -83°; C9-C10-O11-C12 101°; C10-O11-C12-F13 -57°; C3 on C4 equatorial; F7 on C6 axial; O11 on C10 axial | 2.37 |
| 4 | C1-O2-C3-C4 -74°; O2-C3-C4-O5 -66°; C9-C10-O11-C12 103°; C10-O11-C12-F13 -177°; C3 on C4 equatorial; F7 on C6 axial; O11 on C10 axial | 3.17 |
| 5 | C1-O2-C3-C4 -174°; O2-C3-C4-O5 -179°; C9-C10-O11-C12 93°; C10-O11-C12-F13 -178° | 4.55 |